**Bond lengths and angles, computed (gas phase, atoms numbered as in the SMILES, hydrogens last)**

**C[C@H]1CCN([N+](=O)[O-])C(=O)C1**

| bond | length (Å) |
| --- | --- |
| C1-C2 | 1.520 |
| C2-C3 | 1.520 |
| C3-C4 | 1.515 |
| C4-N5 | 1.471 |
| N5-N6 | 1.422 |
| N6=O7 | 1.218 |
| N6-O8 | 1.206 |
| N5-C9 | 1.421 |
| C9=O10 | 1.201 |
| C9-C11 | 1.509 |
| C11-C2 | 1.526 |

| angle | value (degrees) |
| --- | --- |
| C1-C2-C3 | 112.0 |
| C1-C2-C11 | 110.9 |
| C3-C2-C11 | 108.5 |
| C2-C3-C4 | 111.2 |
| C3-C4-N5 | 109.5 |
| C4-N5-N6 | 113.6 |
| C4-N5-C9 | 119.8 |
| N6-N5-C9 | 115.0 |
| N5-N6-O7 | 116.2 |
| N5-N6-O8 | 116.4 |
| O7-N6-O8 | 127.3 |
| N5-C9-O10 | 123.1 |
| N5-C9-C11 | 113.1 |
| O10-C9-C11 | 123.7 |

**C#CCOc1ccc(C(C)=O)cc1N**

| bond | length (Å) |
| --- | --- |
| C1#C2 | 1.204 |
| C2-C3 | 1.464 |
| C3-O4 | 1.417 |
| O4-C5 | 1.367 |
| C5:C6 | 1.385 |
| C6:C7 | 1.394 |
| C7:C8 | 1.390 |
| C8-C9 | 1.489 |
| C9-C10 | 1.509 |
| C9=O11 | 1.216 |
| C8:C12 | 1.398 |
| C12:C13 | 1.384 |
| C13-N14 | 1.389 |
| C13:C5 | 1.409 |

| angle | value (degrees) |
| --- | --- |
| C1-C2-C3 | 179.6 |
| C2-C3-O4 | 113.2 |
| C3-O4-C5 | 117.6 |
| O4-C5-C6 | 125.1 |
| O4-C5-C13 | 114.0 |
| C6-C5-C13 | 120.9 |
| C5-C6-C7 | 119.8 |
| C6-C7-C8 | 120.1 |
| C7-C8-C9 | 122.3 |
| C7-C8-C12 | 119.6 |
| C9-C8-C12 | 118.1 |
| C8-C9-C10 | 118.6 |
| C8-C9-O11 | 120.8 |
| C10-C9-O11 | 120.6 |

**O=C(Nc1ccccc1)[C@H](F)C(=O)N[C@]12CNCN[C@H]1COC2**

| bond | length (Å) |
| --- | --- |
| O1=C2 | 1.224 |
| C2-N3 | 1.344 |
| N3-C4 | 1.411 |
| C4:C5 | 1.393 |
| C5:C6 | 1.391 |
| C6:C7 | 1.389 |
| C7:C8 | 1.391 |
| C8:C9 | 1.386 |
| C2-C10 | 1.526 |
| C10-F11 | 1.371 |
| C10-C12 | 1.541 |
| C12=O13 | 1.211 |
| C12-N14 | 1.354 |
| N14-C15 | 1.456 |
| C15-C16 | 1.535 |
| C16-N17 | 1.456 |
| N17-C18 | 1.451 |
| C18-N19 | 1.461 |
| N19-C20 | 1.454 |
| C20-C21 | 1.530 |
| C21-O22 | 1.425 |
| O22-C23 | 1.425 |
| C9:C4 | 1.395 |
| C20-C15 | 1.541 |
| C23-C15 | 1.520 |

| angle | value (degrees) |
| --- | --- |
| O1-C2-N3 | 126.8 |
| O1-C2-C10 | 119.0 |
| N3-C2-C10 | 114.2 |
| C2-N3-C4 | 128.6 |
| N3-C4-C5 | 123.1 |
| N3-C4-C9 | 116.7 |
| C5-C4-C9 | 120.2 |
| C4-C5-C6 | 118.9 |
| C5-C6-C7 | 121.2 |
| C6-C7-C8 | 119.4 |
| C7-C8-C9 | 120.1 |
| C8-C9-C4 | 120.1 |
| C2-C10-F11 | 111.4 |
| C2-C10-C12 | 110.0 |

**O=C(Nc1ccccc1)[C@H](F)C(=O)N[C@]12CNCN[C@@H]1COC2**

| bond | length (Å) |
| --- | --- |
| O1=C2 | 1.225 |
| C2-N3 | 1.345 |
| N3-C4 | 1.411 |
| C4:C5 | 1.395 |
| C5:C6 | 1.386 |
| C6:C7 | 1.391 |
| C7:C8 | 1.389 |
| C8:C9 | 1.392 |
| C2-C10 | 1.526 |
| C10-F11 | 1.371 |
| C10-C12 | 1.544 |
| C12=O13 | 1.213 |
| C12-N14 | 1.347 |
| N14-C15 | 1.459 |
| C15-C16 | 1.528 |
| C16-N17 | 1.463 |
| N17-C18 | 1.456 |
| C18-N19 | 1.470 |
| N19-C20 | 1.443 |
| C20-C21 | 1.514 |
| C21-O22 | 1.429 |
| O22-C23 | 1.438 |
| C9:C4 | 1.394 |
| C20-C15 | 1.537 |
| C23-C15 | 1.515 |

| angle | value (degrees) |
| --- | --- |
| O1-C2-N3 | 126.5 |
| O1-C2-C10 | 119.4 |
| N3-C2-C10 | 114.1 |
| C2-N3-C4 | 128.7 |
| N3-C4-C5 | 116.6 |
| N3-C4-C9 | 123.2 |
| C5-C4-C9 | 120.2 |
| C4-C5-C6 | 120.2 |
| C5-C6-C7 | 120.1 |
| C6-C7-C8 | 119.4 |
| C7-C8-C9 | 121.2 |
| C8-C9-C4 | 118.9 |
| C2-C10-F11 | 111.1 |
| C2-C10-C12 | 111.6 |

**O=C(Nc1ccccc1)[C@H](F)C(=O)N[C@@]12CNCN[C@H]1COC2**

| bond | length (Å) |
| --- | --- |
| O1=C2 | 1.211 |
| C2-N3 | 1.355 |
| N3-C4 | 1.406 |
| C4:C5 | 1.395 |
| C5:C6 | 1.391 |
| C6:C7 | 1.389 |
| C7:C8 | 1.391 |
| C8:C9 | 1.386 |
| C2-C10 | 1.545 |
| C10-F11 | 1.370 |
| C10-C12 | 1.523 |
| C12=O13 | 1.229 |
| C12-N14 | 1.335 |
| N14-C15 | 1.459 |
| C15-C16 | 1.528 |
| C16-N17 | 1.462 |
| N17-C18 | 1.444 |
| C18-N19 | 1.480 |
| N19-C20 | 1.446 |
| C20-C21 | 1.515 |
| C21-O22 | 1.429 |
| O22-C23 | 1.436 |
| C9:C4 | 1.397 |
| C20-C15 | 1.530 |
| C23-C15 | 1.518 |

| angle | value (degrees) |
| --- | --- |
| O1-C2-N3 | 127.1 |
| O1-C2-C10 | 120.1 |
| N3-C2-C10 | 112.8 |
| C2-N3-C4 | 127.8 |
| N3-C4-C5 | 123.4 |
| N3-C4-C9 | 116.7 |
| C5-C4-C9 | 119.9 |
| C4-C5-C6 | 119.1 |
| C5-C6-C7 | 121.3 |
| C6-C7-C8 | 119.3 |
| C7-C8-C9 | 120.2 |
| C8-C9-C4 | 120.3 |
| C2-C10-F11 | 108.4 |
| C2-C10-C12 | 112.7 |

**O=C(Nc1ccccc1)[C@H](F)C(=O)N[C@@]12CNCN[C@@H]1COC2**

| bond | length (Å) |
| --- | --- |
| O1=C2 | 1.210 |
| C2-N3 | 1.355 |
| N3-C4 | 1.407 |
| C4:C5 | 1.395 |
| C5:C6 | 1.392 |
| C6:C7 | 1.389 |
| C7:C8 | 1.391 |
| C8:C9 | 1.386 |
| C2-C10 | 1.546 |
| C10-F11 | 1.371 |
| C10-C12 | 1.522 |
| C12=O13 | 1.227 |
| C12-N14 | 1.338 |
| N14-C15 | 1.463 |
| C15-C16 | 1.539 |
| C16-N17 | 1.450 |
| N17-C18 | 1.450 |
| C18-N19 | 1.455 |
| N19-C20 | 1.453 |
| C20-C21 | 1.515 |
| C21-O22 | 1.423 |
| O22-C23 | 1.431 |
| C9:C4 | 1.397 |
| C20-C15 | 1.546 |
| C23-C15 | 1.537 |

| angle | value (degrees) |
| --- | --- |
| O1-C2-N3 | 127.2 |
| O1-C2-C10 | 120.0 |
| N3-C2-C10 | 112.7 |
| C2-N3-C4 | 127.9 |
| N3-C4-C5 | 123.4 |
| N3-C4-C9 | 116.6 |
| C5-C4-C9 | 120.0 |
| C4-C5-C6 | 119.0 |
| C5-C6-C7 | 121.3 |
| C6-C7-C8 | 119.3 |
| C7-C8-C9 | 120.2 |
| C8-C9-C4 | 120.3 |
| C2-C10-F11 | 108.4 |
| C2-C10-C12 | 113.0 |